Calculated positions (Å), relaxed molecules. Atoms in the order of the SMILES, hydrogens last

O=C1NC[C@H]1[N+](=O)[O-]

12
O=C1NC[C@H]1[N+](=O)[O-]
O 1.78 1.28 0.94
C 0.75 0.73 0.74
N -0.56 0.98 1.04
C -1.11 -0.17 0.32
C 0.33 -0.59 0.01
N 0.71 -0.58 -1.43
O 1.53 -1.40 -1.78
O 0.19 0.27 -2.13
H -0.99 1.78 1.47
H -1.66 -0.87 0.95
H -1.68 0.10 -0.57
H 0.70 -1.51 0.45

Double bonds: O1=C2, N6=O7

C#CC1CCCC1

17
C#CC1CCCC1
C 2.71 0.58 -0.51
C 1.77 0.01 0.00
C 0.62 -0.67 0.59
C -0.31 0.33 1.29
C -1.08 1.00 0.14
C -1.08 -0.02 -1.01
C -0.31 -1.24 -0.49
H 3.54 1.07 -0.94
H 0.98 -1.44 1.27
H -0.99 -0.23 1.93
H 0.23 1.04 1.92
H -0.56 1.91 -0.16
H -2.08 1.29 0.45
H -2.09 -0.30 -1.32
H -0.58 0.39 -1.89
H 0.23 -1.77 -1.27
H -0.99 -1.95 -0.01

Triple bond: C1#C2